Calculated positions (pm), relaxed molecules. Atoms in the order of the SMILES, hydrogens last

# CC(=O)O/C=C/OP(=O)(O)O

{"atoms": ["C", "C", "O", "O", "C", "C", "O", "P", "O", "O", "O", "H", "H", "H", "H", "H", "H", "H"],
 "positions": [[294.9, 271.6, 12.7], [201.3, 188.0, -68.8], [204.2, 173.3, -187.7], [109.2, 128.4, 12.1], [17.0, 46.7, -49.7], [-75.4, -11.2, 25.6], [-172.0, -89.0, -36.4], [-223.8, -218.3, 38.5], [-248.0, -203.1, 181.1], [-116.8, -326.3, -2.0], [-347.6, -257.9, -50.1], [347.4, 208.4, 83.9], [238.3, 345.3, 69.2], [365.6, 320.6, -53.1], [25.3, 35.6, -156.5], [-84.0, 0.0, 132.6], [-106.6, -393.1, 66.3], [-429.0, -219.1, -17.1]]}

C5=C6 E: O4 and O7 on opposite sides

# OCCC#Cc1cccs1

{"atoms": ["O", "C", "C", "C", "C", "C", "C", "C", "C", "S", "H", "H", "H", "H", "H", "H", "H", "H"],
 "positions": [[160.0, -279.1, -114.2], [146.5, -195.5, -227.2], [178.0, -49.7, -194.6], [86.3, 1.5, -93.1], [8.6, 36.9, -7.4], [-82.2, 80.0, 92.5], [-77.7, 194.7, 167.8], [-186.0, 204.8, 258.7], [-270.9, 97.9, 251.0], [-220.1, -15.3, 133.5], [102.6, -244.4, -45.4], [217.5, -232.3, -300.9], [46.0, -202.5, -269.5], [280.5, -42.5, -158.0], [170.6, 10.4, -285.5], [0.8, 268.0, 157.3], [-200.4, 287.4, 326.6], [-360.2, 79.8, 308.3]]}